Hydration of the carbonyl group with O by substituent (calculated, isolated molecules, 298.15 K, ±3 kJ/mol)

substituent: molecule, product, reaction enthalpy (kJ/mol)
methoxymethyl: COCC(C=O)Cc1ccccc1, COCC(Cc1ccccc1)C(O)O, -40.7
tert-butyl: CC(C)(C)C(C=O)Cc1ccccc1, CC(C)(C)C(Cc1ccccc1)C(O)O, -22.7
H: O=CCCc1ccccc1, OC(O)CCc1ccccc1, -30.8
4-fluorophenyl: O=CC(Cc1ccccc1)c1ccc(F)cc1, OC(O)C(Cc1ccccc1)c1ccc(F)cc1, -32.3
cyanomethyl: N#CCC(C=O)Cc1ccccc1, N#CCC(Cc1ccccc1)C(O)O, -33.4
vinyl: C=CC(C=O)Cc1ccccc1, C=CC(Cc1ccccc1)C(O)O, -38.9
2-thienyl: O=CC(Cc1ccccc1)c1cccs1, OC(O)C(Cc1ccccc1)c1cccs1, -37.1